# Conformers, computed (gas phase, atoms numbered as in the SMILES, hydrogens last, from a machine-learned potential, ±0.1 kcal/mol)

## CS[C@@H]1CNC[C@@H](OCCC[C@]23CCCC[C@@H]2CC3)NC1

| conformer | shape | energy above the lowest (kcal/mol) |
| --- | --- | --- |
| 1 | C1-S2-C3-C4 75°; C6-C7-O8-C9 -75°; C7-O8-C9-C10 -172°; O8-C9-C10-C11 -180°; C9-C10-C11-C12 -173°; C11 on C12 axial; C19 on C12 equatorial; C18 on C17 equatorial | 0.00 |
| 2 | C1-S2-C3-C4 -57°; C6-C7-O8-C9 -169°; C7-O8-C9-C10 -103°; O8-C9-C10-C11 -171°; C9-C10-C11-C12 -169°; C11 on C12 axial; C19 on C12 equatorial; C18 on C17 equatorial | 0.86 |
| 3 | C1-S2-C3-C4 -67°; C6-C7-O8-C9 -85°; C7-O8-C9-C10 -179°; O8-C9-C10-C11 179°; C9-C10-C11-C12 -57°; C11 on C12 axial; C19 on C12 equatorial; C18 on C17 equatorial | 1.70 |
| 4 | C1-S2-C3-C4 -67°; C6-C7-O8-C9 57°; C7-O8-C9-C10 175°; O8-C9-C10-C11 51°; C9-C10-C11-C12 78°; C11 on C12 axial; C19 on C12 equatorial; C18 on C17 equatorial | 1.85 |
| 5 | C1-S2-C3-C4 -64°; C6-C7-O8-C9 -179°; C7-O8-C9-C10 64°; O8-C9-C10-C11 56°; C9-C10-C11-C12 175°; C11 on C12 axial; C19 on C12 equatorial; C18 on C17 equatorial | 1.86 |

## CS[C@@H]1CNC[C@H](OCCC[C@@]23CCCC[C@@H]2CC3)NC1

| conformer | shape | energy above the lowest (kcal/mol) |
| --- | --- | --- |
| 1 | C1-S2-C3-C4 -65°; C6-C7-O8-C9 161°; C7-O8-C9-C10 160°; O8-C9-C10-C11 -70°; C9-C10-C11-C12 157° | 0.00 |
| 2 | C1-S2-C3-C4 71°; C6-C7-O8-C9 168°; C7-O8-C9-C10 -173°; O8-C9-C10-C11 66°; C9-C10-C11-C12 -174° | 0.21 |
| 3 | C1-S2-C3-C4 -76°; C6-C7-O8-C9 169°; C7-O8-C9-C10 179°; O8-C9-C10-C11 63°; C9-C10-C11-C12 175°; C11 on C12 axial; C19 on C12 axial; C18 on C17 axial | 1.13 |
| 4 | C1-S2-C3-C4 71°; C6-C7-O8-C9 167°; C7-O8-C9-C10 -179°; O8-C9-C10-C11 178°; C9-C10-C11-C12 55° | 1.38 |
| 5 | C1-S2-C3-C4 -162°; C6-C7-O8-C9 161°; C7-O8-C9-C10 -81°; O8-C9-C10-C11 -174°; C9-C10-C11-C12 -174° | 1.79 |

## COc1ccc(/N=C/C=C/F)cc1

| conformer | shape | energy above the lowest (kcal/mol) |
| --- | --- | --- |
| 1 | C1-O2-C3-C4 0°; C5-C6-N7-C8 145°; N7-C8-C9-C10 179° | 0.00 |
| 2 | C1-O2-C3-C4 -179°; C5-C6-N7-C8 -143°; N7-C8-C9-C10 180° | 0.03 |
| 3 | C1-O2-C3-C4 1°; C5-C6-N7-C8 145°; N7-C8-C9-C10 -10° | 2.04 |

## COc1ccc(/N=C/C=C\F)cc1

| conformer | shape | energy above the lowest (kcal/mol) |
| --- | --- | --- |
| 1 | C1-O2-C3-C4 180°; C5-C6-N7-C8 36°; N7-C8-C9-C10 -180° | 0.00 |
| 2 | C1-O2-C3-C4 1°; C5-C6-N7-C8 147°; N7-C8-C9-C10 -2° | 4.39 |
| 3 | C1-O2-C3-C4 0°; C5-C6-N7-C8 40°; N7-C8-C9-C10 6° | 4.40 |

## C=CCN(C(N)=O)C(=O)O

| conformer | shape | energy above the lowest (kcal/mol) |
| --- | --- | --- |
| 1 | C1-C2-C3-N4 -129°; C2-C3-N4-C5 79°; C3-N4-C5-N6 -6°; N4-C5-N6-H16 -29°; C3-N4-C8-O9 5°; hydrogen bond O10-H···O7 1.60 Å | 0.00 |
| 2 | C1-C2-C3-N4 -4°; C2-C3-N4-C5 -81°; C3-N4-C5-N6 6°; N4-C5-N6-H16 31°; C3-N4-C8-O9 -4°; hydrogen bond O10-H···O7 1.60 Å | 0.35 |
| 3 | C1-C2-C3-N4 118°; C2-C3-N4-C5 86°; C3-N4-C5-N6 178°; N4-C5-N6-H16 175°; C3-N4-C8-O9 178°; hydrogen bond N6-H···O9 1.87 Å | 0.50 |
| 4 | C1-C2-C3-N4 110°; C2-C3-N4-C5 -92°; C3-N4-C5-N6 178°; N4-C5-N6-H16 -1°; C3-N4-C8-O9 -180°; hydrogen bond N6-H···O9 1.87 Å | 0.84 |
| 5 | C1-C2-C3-N4 112°; C2-C3-N4-C5 86°; C3-N4-C5-N6 0°; N4-C5-N6-H16 -171°; C3-N4-C8-O9 0°; hydrogen bond O10-H···O7 1.60 Å | 2.55 |

## C=CC(=C)c1ccc(/C=C\C)c(OC)n1

| conformer | shape | energy above the lowest (kcal/mol) |
| --- | --- | --- |
| 1 | C1-C2-C3-C4 44°; C2-C3-C5-C6 14°; C7-C8-C9-C10 41°; C8-C12-O13-C14 -179° | 0.00 |
| 2 | C1-C2-C3-C4 -174°; C2-C3-C5-C6 -131°; C7-C8-C9-C10 -39°; C8-C12-O13-C14 179° | 0.09 |
| 3 | C1-C2-C3-C4 165°; C2-C3-C5-C6 -41°; C7-C8-C9-C10 41°; C8-C12-O13-C14 -178° | 0.11 |
| 4 | C1-C2-C3-C4 34°; C2-C3-C5-C6 -154°; C7-C8-C9-C10 -41°; C8-C12-O13-C14 179° | 0.65 |
| 5 | C1-C2-C3-C4 35°; C2-C3-C5-C6 150°; C7-C8-C9-C10 -41°; C8-C12-O13-C14 -180° | 0.84 |